## Computed conformers (isolated molecules, atoms numbered as in the SMILES, hydrogens last, ±0.1 kcal/mol)

### NC(=O)[C@@H]1C=C(c2ccncc2)C1

| conformer | shape | ΔE (kcal/mol) |
| --- | --- | --- |
| 1 | H14-N1-C2-O3 -174°; N1-C2-C4-C5 22°; C5-C6-C7-C8 -1° | 0.00 |
| 2 | H14-N1-C2-O3 176°; N1-C2-C4-C5 -100°; C5-C6-C7-C8 0° | 0.69 |
| 3 | H14-N1-C2-O3 -7°; N1-C2-C4-C5 -96°; C5-C6-C7-C8 3° | 0.71 |

### NC1=C[C@@H](S)C1

| conformer | shape | ΔE (kcal/mol) |
| --- | --- | --- |
| 1 | H7-N1-C2-C3 -20°; C3-C4-S5-H11 43° | 0.00 |
| 2 | H7-N1-C2-C3 -154°; C3-C4-S5-H11 -179° | 0.26 |

### NC1=C[C@@H](c2ccc(C(F)(F)F)cc2)C1

| conformer | shape | ΔE (kcal/mol) |
| --- | --- | --- |
| 1 | H16-N1-C2-C3 -153°; C3-C4-C5-C6 39°; C7-C8-C9-F10 160° | 0.00 |
| 2 | H16-N1-C2-C3 -152°; C3-C4-C5-C6 -151°; C7-C8-C9-F10 57° | 0.04 |

### N[C@@H]1C=C(CCO)C1

| conformer | shape | ΔE (kcal/mol) |
| --- | --- | --- |
| 1 | H9-N1-C2-C3 173°; C3-C4-C5-C6 99°; C4-C5-C6-O7 -63°; C5-C6-O7-H17 48° | 0.00 |
| 2 | H9-N1-C2-C3 175°; C3-C4-C5-C6 -108°; C4-C5-C6-O7 64°; C5-C6-O7-H17 -47° | 0.01 |
| 3 | H9-N1-C2-C3 -76°; C3-C4-C5-C6 102°; C4-C5-C6-O7 -63°; C5-C6-O7-H17 48° | 0.24 |
| 4 | H9-N1-C2-C3 -68°; C3-C4-C5-C6 -106°; C4-C5-C6-O7 62°; C5-C6-O7-H17 -53° | 0.61 |
| 5 | H9-N1-C2-C3 -68°; C3-C4-C5-C6 102°; C4-C5-C6-O7 -63°; C5-C6-O7-H17 47° | 1.24 |

### N[C@@H]1C=C(F)C1

| conformer | shape | ΔE (kcal/mol) |
| --- | --- | --- |
| 1 | H7-N1-C2-C3 51° | 0.00 |
| 2 | H7-N1-C2-C3 -66° | 1.02 |

### N[C@@H]1C=C(O)C1

| conformer | shape | ΔE (kcal/mol) |
| --- | --- | --- |
| 1 | H7-N1-C2-C3 43°; C3-C4-O5-H11 1° | 0.00 |
| 2 | H7-N1-C2-C3 178°; C3-C4-O5-H11 0° | 0.91 |